# Calculated conformers (isolated molecules, atoms numbered as in the SMILES, hydrogens last, ±0.1 kcal/mol)

## C#C[C@H]1CCN(CN)C1

| conformer | shape | ΔE (kcal/mol) |
| --- | --- | --- |
| 1 | C5-N6-C7-N8 -68°; N6-C7-N8-H18 68° | 0.00 |
| 2 | C5-N6-C7-N8 -175°; N6-C7-N8-H18 51° | 0.02 |
| 3 | C5-N6-C7-N8 62°; N6-C7-N8-H18 61° | 0.54 |
| 4 | C5-N6-C7-N8 -66°; N6-C7-N8-H18 -68° | 0.62 |
| 5 | C5-N6-C7-N8 174°; N6-C7-N8-H18 -52° | 0.71 |

## CNc1nncc(C(=O)O)n1

| conformer | shape | ΔE (kcal/mol) |
| --- | --- | --- |
| 1 | C1-N2-C3-N4 -178°; C6-C7-C8-O9 0°; C7-C8-O10-H17 0°; hydrogen bond O10-H···N11 2.01 Å | 0.00 |
| 2 | C1-N2-C3-N4 4°; C6-C7-C8-O9 0°; C7-C8-O10-H17 0°; hydrogen bond O10-H···N11 2.03 Å | 0.22 |
| 3 | C1-N2-C3-N4 173°; C6-C7-C8-O9 0°; C7-C8-O10-H17 -180° | 2.10 |
| 4 | C1-N2-C3-N4 6°; C6-C7-C8-O9 0°; C7-C8-O10-H17 -180° | 2.21 |
| 5 | C1-N2-C3-N4 176°; C6-C7-C8-O9 -179°; C7-C8-O10-H17 180° | 2.72 |

## CC(=O)N[C@H]1CO[C@H](C(C)(C)C)C1

| conformer | shape | ΔE (kcal/mol) |
| --- | --- | --- |
| 1 | C1-C2-N4-C5 175°; C2-N4-C5-C6 172°; O7-C8-C9-C10 62° | 0.00 |
| 2 | C1-C2-N4-C5 -177°; C2-N4-C5-C6 78°; O7-C8-C9-C10 61° | 0.74 |
| 3 | C1-C2-N4-C5 -180°; C2-N4-C5-C6 78°; O7-C8-C9-C10 57° | 1.29 |
| 4 | C1-C2-N4-C5 178°; C2-N4-C5-C6 -65°; O7-C8-C9-C10 -57° | 1.42 |
| 5 | C1-C2-N4-C5 177°; C2-N4-C5-C6 164°; O7-C8-C9-C10 56° | 1.51 |